Calculated forces (±0.009 eV/Å), one bond to hydrogen stretched or pressed. Atoms in the order of the SMILES, hydrogens last

molecule	bond	relaxed length (Å)	length (Å)	force on H, away from its neighbour (eV/Å)	energy above the relaxed shape (eV)
CO/C(Cc1ccco1)=N\CC(C)C	C4–H19	1.090	1.308	-3.936	0.526
CC#CCC(=O)O[C@@H](C)C[S@@](C)=O	C12–H25	1.087	0.999	3.793	0.151
COO[C@@H]1C[C@@H](S)CO1	C5–H15	1.085	1.302	-4.042	0.537
O=C(CCCl)OC[SiH3]	C4–H11	1.084	0.954	6.544	0.374
C=CCC[C@@](O)(OC)C(F)(F)F	C4–H18	1.090	0.958	6.450	0.372
CN(C)/C=C/C=C\CC(=O)O	C8–H23	1.087	1.000	3.742	0.149